Calculated conformers of CS[C@@]1(C(=O)O)CN[C@H](N(C)CC2CCCCC2)C1 (isolated molecules, atoms numbered as in the SMILES, hydrogens last, from a machine-learned potential, ±0.004 eV):

| conformer | shape | ΔE (eV) |
| --- | --- | --- |
| 1 | C1-S2-C3-C4 -66°; S2-C3-C4-O5 90°; C3-C4-O6-H23 177°; N8-C9-N10-C11 -58°; C9-N10-C12-C13 -164°; C12 on C13 equatorial | 0.000 |
| 2 | C1-S2-C3-C4 77°; S2-C3-C4-O5 107°; C3-C4-O6-H23 178°; N8-C9-N10-C11 70°; C9-N10-C12-C13 -148°; C12 on C13 equatorial | 0.018 |
| 3 | C1-S2-C3-C4 82°; S2-C3-C4-O5 101°; C3-C4-O6-H23 178°; N8-C9-N10-C11 -61°; C9-N10-C12-C13 -166°; C12 on C13 equatorial | 0.027 |
| 4 | C1-S2-C3-C4 69°; S2-C3-C4-O5 -85°; C3-C4-O6-H23 -175°; N8-C9-N10-C11 -73°; C9-N10-C12-C13 -166°; C12 on C13 equatorial | 0.078 |
| 5 | C1-S2-C3-C4 176°; S2-C3-C4-O5 136°; C3-C4-O6-H23 -177°; N8-C9-N10-C11 -174°; C9-N10-C12-C13 -161°; C12 on C13 equatorial | 0.091 |